Conformers, calculated (isolated molecules, atoms numbered as in the SMILES, hydrogens last, from a machine-learned potential, ±0.4 kJ/mol)

COC(=O)CN(C)/C=C\[Si](C)(C)C

{"conformer": "1", "shape": "C1-O2-C3-O4 0°; O2-C3-C5-N6 -176°; C3-C5-N6-C7 70°; C5-N6-C8-C9 159°; C8-C9-Si10-C11 -52°", "energy_above_the_lowest_kj_per_mol": 0.0}
{"conformer": "2", "shape": "C1-O2-C3-O4 0°; O2-C3-C5-N6 -174°; C3-C5-N6-C7 -74°; C5-N6-C8-C9 5°; C8-C9-Si10-C11 50°", "energy_above_the_lowest_kj_per_mol": 0.3}
{"conformer": "3", "shape": "C1-O2-C3-O4 0°; O2-C3-C5-N6 180°; C3-C5-N6-C7 -71°; C5-N6-C8-C9 -153°; C8-C9-Si10-C11 -67°", "energy_above_the_lowest_kj_per_mol": 1.4}
{"conformer": "4", "shape": "C1-O2-C3-O4 0°; O2-C3-C5-N6 14°; C3-C5-N6-C7 70°; C5-N6-C8-C9 159°; C8-C9-Si10-C11 -50°", "energy_above_the_lowest_kj_per_mol": 2.4}
{"conformer": "5", "shape": "C1-O2-C3-O4 0°; O2-C3-C5-N6 -21°; C3-C5-N6-C7 -67°; C5-N6-C8-C9 -158°; C8-C9-Si10-C11 -75°", "energy_above_the_lowest_kj_per_mol": 2.5}

NC(=O)[C@H]1CCC[C@@H]1Cc1ccccc1

{"conformer": "1", "shape": "H16-N1-C2-O3 -9°; N1-C2-C4-C5 155°; C7-C8-C9-C10 177°; C8-C9-C10-C11 -75°", "energy_above_the_lowest_kj_per_mol": 0.0}
{"conformer": "2", "shape": "H16-N1-C2-O3 -11°; N1-C2-C4-C5 141°; C7-C8-C9-C10 -178°; C8-C9-C10-C11 -72°", "energy_above_the_lowest_kj_per_mol": 0.4}
{"conformer": "3", "shape": "H16-N1-C2-O3 175°; N1-C2-C4-C5 108°; C7-C8-C9-C10 -63°; C8-C9-C10-C11 -92°", "energy_above_the_lowest_kj_per_mol": 8.2}
{"conformer": "4", "shape": "H16-N1-C2-O3 178°; N1-C2-C4-C5 121°; C7-C8-C9-C10 65°; C8-C9-C10-C11 -106°", "energy_above_the_lowest_kj_per_mol": 8.6}

CNc1noc([C@H](SC)B(O)O)n1

{"conformer": "1", "shape": "C1-N2-C3-N4 14°; O5-C6-C7-S8 -87°; C6-C7-S8-C9 72°; C6-C7-B10-O11 -159°; C7-B10-O11-H22 -178°; hydrogen bond O12-H···N13 1.95 Å", "energy_above_the_lowest_kj_per_mol": 0.0}
{"conformer": "2", "shape": "C1-N2-C3-N4 -13°; O5-C6-C7-S8 -93°; C6-C7-S8-C9 154°; C6-C7-B10-O11 22°; C7-B10-O11-H22 -3°; hydrogen bond O11-H···N13 1.98 Å", "energy_above_the_lowest_kj_per_mol": 3.5}
{"conformer": "3", "shape": "C1-N2-C3-N4 14°; O5-C6-C7-S8 79°; C6-C7-S8-C9 67°; C6-C7-B10-O11 30°; C7-B10-O11-H22 -2°", "energy_above_the_lowest_kj_per_mol": 10.6}
{"conformer": "4", "shape": "C1-N2-C3-N4 -157°; O5-C6-C7-S8 -71°; C6-C7-S8-C9 74°; C6-C7-B10-O11 178°; C7-B10-O11-H22 -9°; hydrogen bond O12-H···N13 1.93 Å", "energy_above_the_lowest_kj_per_mol": 11.2}
{"conformer": "5", "shape": "C1-N2-C3-N4 -154°; O5-C6-C7-S8 -110°; C6-C7-S8-C9 -67°; C6-C7-B10-O11 155°; C7-B10-O11-H22 -4°", "energy_above_the_lowest_kj_per_mol": 15.5}

CC#C[C@H]1CC[C@H](c2ccc([N+](=O)[O-])cc2)C1=O

{"conformer": "1", "shape": "C6-C7-C8-C9 0°; C10-C11-N12-O13 1°", "energy_above_the_lowest_kj_per_mol": 0.0}
{"conformer": "2", "shape": "C6-C7-C8-C9 -69°; C10-C11-N12-O13 179°", "energy_above_the_lowest_kj_per_mol": 0.7}
{"conformer": "3", "shape": "C6-C7-C8-C9 -10°; C10-C11-N12-O13 0°", "energy_above_the_lowest_kj_per_mol": 2.5}
{"conformer": "4", "shape": "C6-C7-C8-C9 -103°; C10-C11-N12-O13 1°", "energy_above_the_lowest_kj_per_mol": 6.3}

[SiH3][C@H]1CC[C@H]1C1CCC1

{"conformer": "1", "shape": "C4-C5-C6-C7 -75°", "energy_above_the_lowest_kj_per_mol": 0.0}
{"conformer": "2", "shape": "C4-C5-C6-C7 -75°", "energy_above_the_lowest_kj_per_mol": 1.5}
{"conformer": "3", "shape": "C4-C5-C6-C7 41°", "energy_above_the_lowest_kj_per_mol": 3.2}
{"conformer": "4", "shape": "C4-C5-C6-C7 -71°", "energy_above_the_lowest_kj_per_mol": 6.1}
{"conformer": "5", "shape": "C4-C5-C6-C7 161°", "energy_above_the_lowest_kj_per_mol": 9.1}

C=C[C@@H]1CC[C@@H](COC)CC1

{"conformer": "1", "shape": "C1-C2-C3-C4 -120°; C5-C6-C7-O8 -62°; C6-C7-O8-C9 179°; C2 on C3 equatorial; C7 on C6 equatorial", "energy_above_the_lowest_kj_per_mol": 0.0}
{"conformer": "2", "shape": "C1-C2-C3-C4 -119°; C5-C6-C7-O8 62°; C6-C7-O8-C9 180°; C2 on C3 equatorial; C7 on C6 equatorial", "energy_above_the_lowest_kj_per_mol": 1.2}
{"conformer": "3", "shape": "C1-C2-C3-C4 5°; C5-C6-C7-O8 -176°; C6-C7-O8-C9 -179°; C2 on C3 equatorial; C7 on C6 equatorial", "energy_above_the_lowest_kj_per_mol": 1.6}
{"conformer": "4", "shape": "C1-C2-C3-C4 4°; C5-C6-C7-O8 62°; C6-C7-O8-C9 179°; C2 on C3 equatorial; C7 on C6 equatorial", "energy_above_the_lowest_kj_per_mol": 2.7}
{"conformer": "5", "shape": "C1-C2-C3-C4 -119°; C5-C6-C7-O8 -56°; C6-C7-O8-C9 -70°; C2 on C3 equatorial; C7 on C6 equatorial", "energy_above_the_lowest_kj_per_mol": 4.3}